## Calculated conformers of CN[C@@H]1CC[C@H]2CC[C@@H](NCc3cccc(OC)c3)[C@@H]2N1 (isolated molecules, atoms numbered as in the SMILES, hydrogens last, ±0.4 kJ/mol)

{"conformer": "1", "shape": "C1-N2-C3-C4 64°; C8-C9-N10-C11 -69°; C9-N10-C11-C12 -70°; N10-C11-C12-C13 151°; C15-C16-O17-C18 -176°; N2 on C3 equatorial; C7 on C6 equatorial; C9 on C20 equatorial", "energy_above_the_lowest_kj_per_mol": 0.0}
{"conformer": "2", "shape": "C1-N2-C3-C4 -68°; C8-C9-N10-C11 -74°; C9-N10-C11-C12 -176°; N10-C11-C12-C13 -36°; C15-C16-O17-C18 180°; N2 on C3 equatorial; C7 on C6 equatorial; C9 on C20 equatorial", "energy_above_the_lowest_kj_per_mol": 1.9}
{"conformer": "3", "shape": "C1-N2-C3-C4 -67°; C8-C9-N10-C11 -75°; C9-N10-C11-C12 -175°; N10-C11-C12-C13 -70°; C15-C16-O17-C18 179°; N2 on C3 equatorial; C7 on C6 equatorial; C9 on C20 equatorial", "energy_above_the_lowest_kj_per_mol": 2.6}
{"conformer": "4", "shape": "C1-N2-C3-C4 -66°; C8-C9-N10-C11 -158°; C9-N10-C11-C12 60°; N10-C11-C12-C13 80°; C15-C16-O17-C18 2°; N2 on C3 equatorial; C7 on C6 equatorial; C9 on C20 equatorial", "energy_above_the_lowest_kj_per_mol": 4.7}
{"conformer": "5", "shape": "C1-N2-C3-C4 67°; C8-C9-N10-C11 -67°; C9-N10-C11-C12 178°; N10-C11-C12-C13 -134°; C15-C16-O17-C18 1°; N2 on C3 equatorial; C7 on C6 equatorial; C9 on C20 equatorial", "energy_above_the_lowest_kj_per_mol": 5.4}